Bond dissociation enthalpy by substituent (calculated, isolated molecules, 298.15 K, from a machine-learned potential, ±0.02 eV):

substituent      molecule                   product                            bond dissociation enthalpy (eV)
acetyl           CC(=O)c1ccncc1C1CC1        CC(=O)c1[c]cncc1C1CC1 + [H]        4.844
nitro            O=[N+]([O-])c1ccncc1C1CC1  O=[N+]([O-])c1[c]cncc1C1CC1 + [H]  5.017
aminomethyl      NCc1ccncc1C1CC1            NCc1[c]cncc1C1CC1 + [H]            4.886
mercapto         Sc1ccncc1C1CC1             Sc1[c]cncc1C1CC1 + [H]             4.922
cyano            N#Cc1ccncc1C1CC1           N#Cc1[c]cncc1C1CC1 + [H]           4.970
methylsulfonyl   CS(=O)(=O)c1ccncc1C1CC1    CS(=O)(=O)c1[c]cncc1C1CC1 + [H]    4.948
tert-butyl       CC(C)(C)c1ccncc1C1CC1      CC(C)(C)c1[c]cncc1C1CC1 + [H]      4.784
dimethylamino    CN(C)c1ccncc1C1CC1         CN(C)c1[c]cncc1C1CC1 + [H]         4.863
acetamido        CC(=O)Nc1ccncc1C1CC1       CC(=O)Nc1[c]cncc1C1CC1 + [H]       4.933
acetoxy          CC(=O)Oc1ccncc1C1CC1       CC(=O)Oc1[c]cncc1C1CC1 + [H]       4.984
isopropyl        CC(C)c1ccncc1C1CC1         CC(C)c1[c]cncc1C1CC1 + [H]         4.848
methoxy          COc1ccncc1C1CC1            COc1[c]cncc1C1CC1 + [H]            4.890
methoxycarbonyl  COC(=O)c1ccncc1C1CC1       COC(=O)c1[c]cncc1C1CC1 + [H]       4.932
methyl           Cc1ccncc1C1CC1             Cc1[c]cncc1C1CC1 + [H]             4.892
benzyl           c1ccc(Cc2ccncc2C2CC2)cc1   [c]1cncc(C2CC2)c1Cc1ccccc1 + [H]   4.891
carboxy          O=C(O)c1ccncc1C1CC1        O=C(O)c1[c]cncc1C1CC1 + [H]        4.936
trifluoromethyl  FC(F)(F)c1ccncc1C1CC1      FC(F)(F)c1[c]cncc1C1CC1 + [H]      4.952
ethynyl          C#Cc1ccncc1C1CC1           C#Cc1[c]cncc1C1CC1 + [H]           4.948
hydroxy          Oc1ccncc1C1CC1             Oc1[c]cncc1C1CC1 + [H]             4.992
ethyl            CCc1ccncc1C1CC1            CCc1[c]cncc1C1CC1 + [H]            4.878

substituent    molecule                  product                          bond dissociation enthalpy (eV)
nitro          Nc1cccc(C[N+](=O)[O-])c1  Nc1c[c]ccc1 + [CH2][N+](=O)[O-]  4.459
allyl          C=CCCc1cccc(N)c1          [CH2]CC=C + Nc1c[c]ccc1          4.458
carboxymethyl  Nc1cccc(CCC(=O)O)c1       Nc1c[c]ccc1 + [CH2]CC(=O)O       4.465
H              Cc1cccc(N)c1              [CH3] + Nc1c[c]ccc1              4.461
methoxymethyl  COCCc1cccc(N)c1           [CH2]COC + Nc1c[c]ccc1           4.487
hydroxymethyl  Nc1cccc(CCO)c1            Nc1c[c]ccc1 + [CH2]CO            4.519
fluoromethyl   Nc1cccc(CCF)c1            Nc1c[c]ccc1 + [CH2]CF            4.494
formyl         Nc1cccc(CC=O)c1           Nc1c[c]ccc1 + [CH2]C=O           4.145
benzyl         Nc1cccc(CCc2ccccc2)c1     Nc1c[c]ccc1 + [CH2]Cc1ccccc1     4.520